**Conformers of O/N=C\n1nccn1, computed (gas phase, atoms numbered as in the SMILES, hydrogens last, ±0.1 kcal/mol)**

| conformer | shape | energy above the lowest (kcal/mol) |
| --- | --- | --- |
| 1 | H9-O1-N2-C3 0°; N2-C3-N4-N5 0°; hydrogen bond O1-H···N5 1.81 Å | 0.00 |
| 2 | H9-O1-N2-C3 180°; N2-C3-N4-N5 180° | 2.61 |